## Calculated electron affinities of radicals (isolated molecules, 298.15 K, from a machine-learned potential, ±3 kJ/mol)

radical	anion	electron affinity (kJ/mol)
COC1C([NH])(C#CS)C1(CO)Sc1cc(C(=O)OCCO)no1	COC1C([NH-])(C#CS)C1(CO)Sc1cc(C(=O)OCCO)no1	228
COC1C(N)(C#C[S])C1(CO)Sc1cc(C(=O)OCCO)no1	COC1C(N)(C#C[S-])C1(CO)Sc1cc(C(=O)OCCO)no1	302
COC1C2CC[N]C21	COC1C2CC[N-]C21	61